Distorted molecules, calculated positions (bohr) and forces (hartree/bohr, ±0.00018). Atoms in the order of the SMILES, hydrogens last

**C[S@@](=O)/C=C/OC(F)(F)F**

Energy above the relaxed shape: 0.0354 hartree

atom x y z Fx Fy Fz
C1 -3.338 1.537 4.035 -0.0419 0.0988 -0.0588
S2 -0.228 2.443 3.239 0.0112 -0.0282 -0.0141
O3 1.315 0.365 4.346 0.0066 0.0086 0.0032
C4 -0.409 1.636 -0.065 -0.0336 0.0515 -0.0074
C5 1.078 -0.073 -1.053 -0.0042 -0.0031 0.0035
O6 0.981 -0.622 -3.579 0.0333 -0.0159 -0.0071
C7 2.706 -2.556 -4.317 -0.0146 0.0343 0.0788
F8 2.504 -2.862 -6.631 -0.0069 -0.0100 -0.0676
F9 2.062 -4.607 -3.045 0.0042 -0.0140 -0.0005
F10 5.110 -2.017 -3.730 -0.0098 0.0028 0.0002
H11 -3.626 1.990 5.918 -0.0052 0.0005 0.0377
H12 -3.774 -0.222 3.426 -0.0066 -0.0593 -0.0107
H13 -4.837 2.935 2.826 0.0417 -0.0337 0.0324
H14 -1.613 2.927 -1.240 0.0108 -0.0164 0.0123
H15 2.229 -1.051 0.279 0.0149 -0.0158 -0.0019

**NC(=O)CC(O)(O)c1ccc(Cl)cc1**

Energy above the relaxed shape: 0.0602 hartree

atom x y z Fx Fy Fz
N1 5.624 -3.498 -3.489 -0.0212 0.0603 -0.0932
C2 4.681 -2.929 -1.277 -0.0277 -0.0376 0.0609
O3 5.053 -4.324 0.582 0.0093 0.0056 -0.0037
C4 2.779 -0.870 -0.911 0.0245 0.0232 -0.0028
C5 0.396 -1.668 0.499 -0.0175 0.0308 -0.0260
O6 -0.825 -3.513 -1.309 0.0270 0.0257 0.0373
O7 0.911 -2.446 2.923 0.0334 -0.0524 -0.0291
C8 -1.334 0.681 0.817 -0.0233 -0.0604 -0.0807
C9 -3.139 1.235 -1.205 0.0656 -0.0043 0.0543
C10 -4.521 3.321 -1.055 -0.0282 0.0447 0.0365
C11 -4.542 4.777 1.222 0.0173 -0.0244 0.0182
Cl12 -6.641 7.317 1.565 0.0107 -0.0093 -0.0032
C13 -3.039 3.955 3.306 -0.0333 0.0518 -0.0112
C14 -1.455 1.872 2.989 0.0149 0.0344 0.0882
H15 4.942 -2.340 -5.142 0.0295 -0.0443 0.0558
H16 6.823 -4.927 -3.770 0.0018 -0.0046 0.0025
H17 3.739 0.656 0.213 -0.0107 -0.0120 -0.0117
H18 2.329 -0.173 -2.764 -0.0098 0.0119 -0.0059
H19 -1.927 -4.300 -0.140 -0.0170 -0.0159 0.0033
H20 2.423 -3.625 2.521 -0.0220 0.0197 0.0206
H21 -3.063 0.106 -2.774 -0.0023 -0.0254 -0.0369
H22 -5.803 3.877 -2.461 -0.0138 0.0050 -0.0202
H23 -3.134 5.206 5.048 0.0040 -0.0259 -0.0218
H24 -0.337 1.327 4.736 -0.0113 0.0035 -0.0313